## Computed conformers of C#C[C@@H]1CC[C@@H]2CNCO[C@]2(C)C1 (gas phase, atoms numbered as in the SMILES, hydrogens last, ±0.4 kJ/mol)

conformer	shape	ΔE (kJ/mol)
1	differs in other angles	0.0
2	differs in other angles	2.0
3	differs in other angles	16.8
4	differs in other angles	19.2
5	differs in other angles	19.2